Heats of reaction (computed, gas phase, 298.15 K, machine-learned potential, ±3 kJ/mol)

reaction: reaction enthalpy (kJ/mol); ΔG (kJ/mol)
CSC1CCCN1 + chlorine (ClCl) ⇌ CSC1CCC(Cl)N1 + hydrogen chloride (Cl): -153; -148
CSC1CCCN1 + hydrogen peroxide (OO) ⇌ CS(=O)C1CCCN1 + water (O): -228; -220
CSC1CCCN1 + chlorine (ClCl) ⇌ CSC1NCCC1Cl + hydrogen chloride (Cl): -132; -129
Nc1cc[nH]n1 + nitric acid (O[N+](=O)[O-]) ⇌ Nc1cc([N+](=O)[O-])[nH]n1 + water (O): -113; -108
Nc1cc[nH]n1 + chlorine (ClCl) ⇌ Nc1cc(Cl)[nH]n1 + hydrogen chloride (Cl): -111; -110
Nc1cc[nH]n1 + nitric acid (O[N+](=O)[O-]) ⇌ Nc1n[nH]cc1[N+](=O)[O-] + water (O): -132; -125
Nc1cc[nH]n1 + chlorine (ClCl) ⇌ Nc1n[nH]cc1Cl + hydrogen chloride (Cl): -111; -110
CP(C)c1nc[nH]c1N + chlorine (ClCl) ⇌ CP(C)c1nc(Cl)[nH]c1N + hydrogen chloride (Cl): -117; -115
CP(C)c1nc[nH]c1N + nitric acid (O[N+](=O)[O-]) ⇌ CP(C)c1nc([N+](=O)[O-])[nH]c1N + water (O): -118; -112
CP(C)c1nc[nH]c1N + chlorine (ClCl) ⇌ CP(CCl)c1nc[nH]c1N + hydrogen chloride (Cl): -112; -110
CN(C)c1cc(C(=O)O)n[nH]1 + methylamine (CN) ⇌ CNC(=O)c1cc(N(C)C)[nH]n1 + water (O): -38; -37
CN(C)c1cc(C(=O)O)n[nH]1 + chlorine (ClCl) ⇌ CN(C)c1[nH]nc(C(=O)O)c1Cl + hydrogen chloride (Cl): -94; -92
CN(C)c1cc(C(=O)O)n[nH]1 ⇌ CN(C)c1ccn[nH]1 + carbon dioxide (O=C=O): -15; -60
CN(C)c1cc(C(=O)O)n[nH]1 + methanol (CO) ⇌ COC(=O)c1cc(N(C)C)[nH]n1 + water (O): -14; -10
CC(=O)Nc1cccc(CCBr)c1 + chlorine (ClCl) ⇌ CC(=O)Nc1cccc(CC(Cl)Br)c1 + hydrogen chloride (Cl): -112; -107
CC(=O)Nc1cccc(CCBr)c1 + nitric acid (O[N+](=O)[O-]) ⇌ CC(=O)Nc1cc(CCBr)ccc1[N+](=O)[O-] + water (O): -129; -118
CC(=O)Nc1cccc(CCBr)c1 + hydrogen chloride (Cl) ⇌ CC(=O)Nc1cccc(CCCl)c1 + hydrogen bromide (Br): 9; 9
CC(=O)Nc1cccc(CCBr)c1 + ammonia (N) ⇌ CC(=O)Nc1cccc(CCN)c1 + hydrogen bromide (Br): 21; 25
C=C(C)CC(Cl)c1ccc(N)cc1 + water (O) ⇌ CC(CO)CC(Cl)c1ccc(N)cc1: -29; 19
C=C(C)CC(Cl)c1ccc(N)cc1 ⇌ C=C(C)C=Cc1ccc(N)cc1 + hydrogen chloride (Cl): 33; -12
C=C(C)CC(Cl)c1ccc(N)cc1 + water (O) ⇌ C=C(C)CC(O)c1ccc(N)cc1 + hydrogen chloride (Cl): 18; 20
C=C(C)CC(Cl)c1ccc(N)cc1 + chlorine (ClCl) ⇌ C=C(C)CC(Cl)c1ccc(N)cc1Cl + hydrogen chloride (Cl): -122; -119
NC(=O)c1cocn1 + chlorine (ClCl) ⇌ NC(=O)c1coc(Cl)n1 + hydrogen chloride (Cl): -106; -104
NC(=O)c1cocn1 + water (O) ⇌ ammonia (N) + O=C(O)c1cocn1: 20; 22
NC(=O)c1cocn1 + nitric acid (O[N+](=O)[O-]) ⇌ NC(=O)c1coc([N+](=O)[O-])n1 + water (O): -75; -70
NC(=O)c1cocn1 + nitric acid (O[N+](=O)[O-]) ⇌ NC(=O)c1ncoc1[N+](=O)[O-] + water (O): -62; -57
CC(C)(C)CS(N)(=O)=O + chlorine (ClCl) ⇌ CC(C)(CCl)CS(N)(=O)=O + hydrogen chloride (Cl): -123; -120
CC(C)(C)CS(N)(=O)=O + chlorine (ClCl) ⇌ CC(C)(C)C(Cl)S(N)(=O)=O + hydrogen chloride (Cl): -105; -100
CC(C)(C)CS(N)(=O)=O + methane (C) ⇌ ethane (CC) + CC(C)CS(N)(=O)=O: 16; 10